Proton affinities, calculated (isolated molecules, 298.15 K, machine-learned potential, ±0.5 kcal/mol):

**COC(=O)c1cocc1[N+](=O)[O-]**

| ion formed | atom | proton affinity (kcal/mol) |
| --- | --- | --- |
| COC(=[OH+])c1cocc1[N+](=O)[O-] | O | 207.7 |

**Cc1nnoc1C=NO**

| ion formed | atom | proton affinity (kcal/mol) |
| --- | --- | --- |
| Cc1[nH+]noc1C=NO | N | 199.3 |
| Cc1n[nH+]oc1C=NO | N | 193.2 |

**C=CCNC(=O)Nc1cccs1**

| ion formed | atom | proton affinity (kcal/mol) |
| --- | --- | --- |
| C=CCNC(=[OH+])Nc1cccs1 | O | 221.6 |